**Calculated reaction enthalpies from bond strengths (isolated molecules, 298.15 K, bond dissociation enthalpies in kJ/mol, ±2 kJ/mol)**

NN1CCOC(Br)C1 + hydrogen sulfide (S) → NS + BrC1CNCCO1; broken N-N in NN1CCOC(Br)C1 269.1, S-H in hydrogen sulfide (S) 380.5; formed N-S in NS 278.6, N-H in BrC1CNCCO1 406.8; ΔH 649.6 - 685.4 = -35.8 kJ/mol

CC(=O)CC(=O)O + hydrogen sulfide (S) → CC(=O)CC(=O)S + water (O); broken C-O in CC(=O)CC(=O)O 456.8, S-H in hydrogen sulfide (S) 380.5; formed C-S in CC(=O)CC(=O)S 309.9, O-H in water (O) 496.4; ΔH 837.3 - 806.3 = 31.0 kJ/mol

N#CCCO[SiH3] + chlorine (ClCl) → hydrogen chloride (Cl) + N#CCC(Cl)O[SiH3]; broken H-C in N#CCCO[SiH3] 404.1, Cl-Cl in chlorine (ClCl) 242.0; formed H-Cl in hydrogen chloride (Cl) 431.1, C-Cl in N#CCC(Cl)O[SiH3] 347.4; ΔH 646.1 - 778.5 = -132.4 kJ/mol

CC(C)(CCN)C1CC1 + hydrogen peroxide (OO) → CC(C)(O)C1CC1 + ethanolamine (NCCO); broken C-C in CC(C)(CCN)C1CC1 349.9, O-O in hydrogen peroxide (OO) 209.5; formed C-O in CC(C)(O)C1CC1 396.8, C-O in ethanolamine (NCCO) 404.8; ΔH 559.4 - 801.6 = -242.2 kJ/mol

O=C(NCC(F)(F)F)OCC(F)(F)F + ammonia (N) → NCC(F)(F)F + O=C(O)NCC(F)(F)F; broken C-O in O=C(NCC(F)(F)F)OCC(F)(F)F 373.3, N-H in ammonia (N) 448.6; formed C-N in NCC(F)(F)F 374.2, O-H in O=C(O)NCC(F)(F)F 466.3; ΔH 821.9 - 840.5 = -18.6 kJ/mol